Geometry, calculated (isolated molecules, Å, at the energy minimum)

FCCc1cccc(Br)c1, C8H8BrF:

Rotational constants (GHz): 1.817, 0.396, 0.335

18
FCCc1cccc(Br)c1 C8H8BrF
H -0.3236 2.0704 -0.4136
C 0.3294 1.2144 -0.3122
H -2.1210 0.5183 -1.0868
H -2.1847 0.5833 1.3916
C 2.5630 0.3284 -0.0046
Br 2.3769 3.1618 -0.0631
H 0.2863 -2.1686 -0.2959
C -1.6704 -0.2930 -0.5161
H 3.6203 0.4974 0.1315
C 0.6797 -1.1618 -0.2449
C 1.6925 1.4017 -0.1310
H 2.7076 -1.8061 0.0283
C 2.0425 -0.9594 -0.0636
F -3.6890 -0.5585 0.7045
H -1.8708 -1.2253 -1.0437
H -1.9243 -1.1725 1.4431
C -0.1890 -0.0787 -0.3725
C -2.3254 -0.3516 0.8490

FCCc1cccc(F)c1, C8H8F2:

Rotational constants (GHz): 2.791, 0.678, 0.574

18
FCCc1cccc(F)c1 C8H8F2
H 0.5708 0.3623 2.0703
H 0.6508 -2.2976 -0.5154
C 0.5158 2.0288 0.7389
H -1.6430 -1.5778 1.3613
H 0.4512 3.5694 -0.7394
F 0.6617 2.9076 1.7442
C 0.4789 0.6797 1.0407
H 0.1884 1.9272 -2.6024
C 0.2274 0.2197 -1.3051
C 0.2412 -1.7138 0.3087
H 0.1210 -0.4916 -2.1132
C -1.2055 -2.1127 0.5183
H -1.7990 -1.9174 -0.3746
C 0.4122 2.5068 -0.5539
C 0.2666 1.5816 -1.5817
C 0.3355 -0.2435 0.0059
F -1.2824 -3.4705 0.7908
H 0.8082 -1.9583 1.2065

Fc1cccc(CCCc2ccccc2)c1, C15H15F:

Rotational constants (GHz): 0.937, 0.324, 0.259

31
Fc1cccc(CCCc2ccccc2)c1 C15H15F
H -1.9471 -1.2230 -3.2179
F -0.0260 3.4160 -2.2229
H 0.0755 -0.5061 -2.0007
H 2.1105 4.4411 -1.1987
C 2.1978 3.2422 0.6060
H 1.5442 -0.6649 -0.2039
H -3.4215 -2.9655 -2.2574
H 3.0934 3.7169 0.9808
H 2.0193 1.9243 2.2843
C 0.9920 -1.3813 0.4068
C -2.5344 -2.6505 -1.7267
H 0.1622 -1.4844 2.3944
C 1.5911 2.2307 1.3390
H -0.4324 0.8533 2.6711
H -0.8231 -3.2749 1.1301
C -1.7072 -1.6723 -2.2642
C 1.6608 3.6567 -0.6094
H 1.6038 -0.4970 2.2657
C -2.2097 -3.2248 -0.5010
C -0.2326 -1.8311 -0.3465
C 0.4300 1.6078 0.8748
C -0.1128 2.0225 -0.3391
H -2.8429 -3.9921 -0.0781
H -1.1652 0.2324 1.2022
C -1.0693 -2.8177 0.1799
H -1.0108 1.5680 -0.7339
C 0.6681 -0.7510 1.7631
C -0.2122 0.4971 1.6630
H 1.6529 -2.2357 0.5678
C 0.5114 3.0318 -1.0514
C -0.5658 -1.2685 -1.5772

Fc1cccc(CCS)c1, C8H9FS:

Rotational constants (GHz): 2.072, 0.636, 0.580

19
Fc1cccc(CCS)c1 C8H9FS
C -1.2124 -1.3557 1.4246
H 0.5006 1.8600 -2.9046
H 1.8499 0.8907 0.7312
C -0.2491 1.4862 -0.9145
H -2.0677 -1.9851 1.6243
H 0.0441 -2.2920 2.9205
C -0.0434 -1.5383 2.1527
H 1.5538 0.8422 -1.9304
H -0.0773 -1.2339 -2.0191
C 1.0310 -0.7135 1.8708
H 0.1923 2.4169 -0.5502
C -1.2894 -0.3715 0.4435
H -2.2023 -0.2405 -0.1205
H -1.2857 1.6915 -1.1795
S -0.2097 -0.3640 -3.0273
C -0.1963 0.4498 0.1736
C 0.5133 1.0580 -2.1676
F 2.1679 -0.8719 2.5691
C 0.9804 0.2710 0.9032

N#CCCc1cccc(C(F)(F)F)c1, C10H8F3N:

Rotational constants (GHz): 1.402, 0.361, 0.331

22
N#CCCc1cccc(C(F)(F)F)c1 C10H8F3N
C 0.7355 0.5709 0.3403
F -0.3973 3.7938 1.4664
H 2.0496 -1.6780 -0.1372
C 1.0058 -1.8047 -0.4231
H 0.3219 -2.2498 1.5875
C -0.9969 2.0031 -0.5422
N -2.1004 -3.3295 -0.1101
H 1.5673 0.4246 1.0170
C 0.3294 -0.4639 -0.4979
F 1.0273 2.4497 2.3661
C -1.4033 0.9741 -1.3823
C 0.5638 2.9062 1.1959
C -1.0254 -3.0739 0.2300
H -1.0767 -1.0496 -2.0089
C 0.0743 1.7935 0.3175
C -0.7455 -0.2496 -1.3604
C 0.3452 -2.7317 0.6101
F 1.5698 3.5827 0.6214
H -2.2381 1.1247 -2.0510
H -1.5078 2.9544 -0.5496
H 0.9128 -3.6564 0.7083
H 0.9884 -2.2906 -1.3981

N#CCCc1cccc(Cc2ccccc2)c1, C16H15N:

Rotational constants (GHz): 0.745, 0.323, 0.252

32
N#CCCc1cccc(Cc2ccccc2)c1 C16H15N
H -0.6457 -1.3740 2.6644
H 1.4964 -2.9019 -2.1687
C 0.4538 -2.1194 -0.4725
C 0.5771 2.3646 1.6032
H 3.2322 -4.0352 -0.8071
C 2.4419 -3.4768 -0.3254
C 0.3967 -2.0277 0.9198
C -0.5495 0.2524 1.2760
H 1.3081 2.9621 2.1298
H -0.2884 -1.6176 -1.0811
H -1.7797 2.9984 -3.3875
H 3.1446 -3.8809 1.6619
C -0.6908 -1.2164 1.5862
H -0.0400 3.9766 0.3248
H -1.9969 3.8454 -1.1120
C -1.1904 1.0667 -2.8974
C 0.4021 1.0287 1.9379
C -1.9155 2.7652 -1.2299
C 1.3744 -2.6678 1.6766
H -2.9268 2.3589 -1.2512
C -1.3198 0.8435 0.2789
N -1.1759 -0.0678 -3.1203
H 1.3388 -2.6033 2.7568
C 1.4676 -2.8400 -1.0899
H -1.6680 -1.5628 1.2466
C -1.2402 2.4953 -2.5854
H -2.0661 0.2495 -0.2352
H -0.2199 2.8782 -2.5770
C -0.1845 2.9364 0.5888
C 2.3934 -3.3891 1.0597
C -1.1388 2.1782 -0.0844
H 1.0098 0.5806 2.7137